Calculated forces (kJ/mol/Å, ±0.9) and positions (Å), a distorted molecule. Atoms in the order of the SMILES, hydrogens last

Nc1ccc(C=C=CCCl)cc1:

Energy above the relaxed shape: 737.5 kJ/mol

atom Fx Fy Fz x y z
N1 -611.6 -53.5 489.8 -0.986 -0.182 -4.035
C2 -400.6 -18.1 -500.1 -0.913 0.083 -2.528
C3 842.4 -72.4 398.6 -2.177 0.350 -1.842
C4 -511.4 -68.4 -212.7 -1.965 0.506 -0.434
C5 102.8 -245.1 -2026.1 -0.813 0.240 0.237
C6 331.6 284.5 2731.9 -0.658 0.464 1.360
C7 15.5 57.6 -301.9 0.458 0.401 2.356
C8 -428.4 -326.3 -57.2 1.711 0.431 2.953
C9 -60.6 250.9 -1371.7 2.181 -0.961 3.591
Cl10 167.9 -16.1 26.6 3.613 -1.372 2.668
C11 404.3 -214.5 -160.6 0.328 0.088 -0.577
C12 304.0 -5.3 117.9 0.292 -0.076 -1.987
H13 164.3 -61.2 45.5 -1.899 0.193 -4.409
H14 396.2 166.2 -242.4 -0.275 0.086 -4.557
H15 -465.7 72.0 -242.2 -2.947 0.461 -2.418
H16 80.5 18.5 -58.8 -2.875 0.642 0.205
H17 127.8 43.3 -125.3 -1.598 0.472 2.056
H18 86.2 153.4 24.3 2.230 1.283 3.232
H19 -227.3 -168.7 6.9 1.584 -1.666 3.161
H20 124.1 68.0 1254.4 2.216 -0.859 4.464
H21 -240.3 78.2 -40.0 1.399 -0.150 -0.129
H22 -201.7 57.0 242.9 1.203 -0.307 -2.754

Bond to hydrogen, length, relaxed length, force on H away from its neighbour:
N1–H13 1.055 1.006 -180.0
N1–H14 0.922 1.006 491.2
C3–H15 0.968 1.083 522.8
C4–H16 1.120 1.083 -96.7
C6–H17 1.170 1.085 -177.0
C8–H18 1.036 1.085 175.9
C9–H19 1.019 1.083 247.0
C9–H20 0.880 1.086 1257.8
C11–H21 1.185 1.082 -248.0
C12–H22 1.213 1.082 -315.9